## Computed reaction thermochemistry (isolated molecules, 298.15 K, machine-learned potential, ±0.6 kcal/mol)

reaction	ΔH (kcal/mol)
CC(CCN)CCO + ClCl -> CC(CCN)C(Cl)CO + Cl	-32.9
CC(CCN)CCO + C -> CC(C)CCN + CCO	4.1